Enthalpies of homolysis of O=C(OC1(Cl)CCCC1)c1nnnc2nnsc12, calculated (isolated molecules, 298.15 K, ±0.7 kcal/mol)

{"bond": "C-C", "radicals_formed": "O=[C]OC1(Cl)CCCC1 + [c]1nnnc2nnsc12", "enthalpy_of_homolysis_kcal_per_mol": 97.9}
{"bond": "C-O", "radicals_formed": "O=[C]c1nnnc2nnsc12 + [O]C1(Cl)CCCC1", "enthalpy_of_homolysis_kcal_per_mol": 97.0}
{"bond": "C-H", "radicals_formed": "O=C(OC1(Cl)C[CH]CC1)c1nnnc2nnsc12 + hydrogen atom ([H])", "enthalpy_of_homolysis_kcal_per_mol": 97.0}
{"bond": "C-H", "radicals_formed": "O=C(OC1(Cl)[CH]CCC1)c1nnnc2nnsc12 + hydrogen atom ([H])", "enthalpy_of_homolysis_kcal_per_mol": 96.7}
{"bond": "C-O", "radicals_formed": "[O]C(=O)c1nnnc2nnsc12 + Cl[C]1CCCC1", "enthalpy_of_homolysis_kcal_per_mol": 89.3}
{"bond": "C-Cl", "radicals_formed": "O=C(O[C]1CCCC1)c1nnnc2nnsc12 + chlorine atom ([Cl])", "enthalpy_of_homolysis_kcal_per_mol": 81.6}